## Computed bond lengths and angles (isolated molecules, atoms numbered as in the SMILES, hydrogens last)

### COC(=O)C/C=C\C(=O)CC(C)(C)C

bond: length (Å)
- C1-O2: 1.431
- O2-C3: 1.338
- C3=O4: 1.204
- C3-C5: 1.513
- C5-C6: 1.498
- C6=C7: 1.340
- C7-C8: 1.483
- C8=O9: 1.220
- C8-C10: 1.508
- C10-C11: 1.547
- C11-C12: 1.528
- C11-C13: 1.527
- C11-C14: 1.527

angle: value (degrees)
- C1-O2-C3: 114.4
- O2-C3-O4: 123.7
- O2-C3-C5: 110.3
- O4-C3-C5: 126.0
- C3-C5-C6: 113.5
- C5-C6-C7: 125.8
- C6-C7-C8: 124.2
- C7-C8-O9: 121.5
- C7-C8-C10: 117.6
- O9-C8-C10: 120.9
- C8-C10-C11: 113.3
- C10-C11-C12: 110.9
- C10-C11-C13: 107.3
- C10-C11-C14: 110.4

### COC(=O)C/C=C/C(=O)CC(C)=O

bond: length (Å)
- C1-O2: 1.433
- O2-C3: 1.340
- C3=O4: 1.202
- C3-C5: 1.513
- C5-C6: 1.497
- C6=C7: 1.338
- C7-C8: 1.474
- C8=O9: 1.216
- C8-C10: 1.523
- C10-C11: 1.524
- C11-C12: 1.503
- C11=O13: 1.210

angle: value (degrees)
- C1-O2-C3: 114.7
- O2-C3-O4: 124.2
- O2-C3-C5: 110.6
- O4-C3-C5: 125.1
- C3-C5-C6: 110.3
- C5-C6-C7: 123.3
- C6-C7-C8: 124.1
- C7-C8-O9: 120.5
- C7-C8-C10: 119.2
- O9-C8-C10: 120.2
- C8-C10-C11: 109.6
- C10-C11-C12: 115.9
- C10-C11-O13: 121.1
- C12-C11-O13: 122.9

### COC(=O)C/C=C/C(=O)CC(F)(F)F

bond: length (Å)
- C1-O2: 1.434
- O2-C3: 1.338
- C3=O4: 1.204
- C3-C5: 1.510
- C5-C6: 1.491
- C6=C7: 1.336
- C7-C8: 1.473
- C8=O9: 1.214
- C8-C10: 1.525
- C10-C11: 1.508
- C11-F12: 1.338
- C11-F13: 1.341
- C11-F14: 1.333

angle: value (degrees)
- C1-O2-C3: 114.5
- O2-C3-O4: 124.0
- O2-C3-C5: 110.8
- O4-C3-C5: 125.2
- C3-C5-C6: 111.8
- C5-C6-C7: 123.4
- C6-C7-C8: 124.9
- C7-C8-O9: 120.4
- C7-C8-C10: 120.3
- O9-C8-C10: 119.2
- C8-C10-C11: 112.7
- C10-C11-F12: 110.6
- C10-C11-F13: 112.2
- C10-C11-F14: 112.0

### COC(=O)C/C=C\C(=O)CC(F)(F)F

bond: length (Å)
- C1-O2: 1.433
- O2-C3: 1.339
- C3=O4: 1.205
- C3-C5: 1.508
- C5-C6: 1.492
- C6=C7: 1.342
- C7-C8: 1.473
- C8=O9: 1.216
- C8-C10: 1.524
- C10-C11: 1.507
- C11-F12: 1.340
- C11-F13: 1.337
- C11-F14: 1.335

angle: value (degrees)
- C1-O2-C3: 114.5
- O2-C3-O4: 123.6
- O2-C3-C5: 110.5
- O4-C3-C5: 125.9
- C3-C5-C6: 112.1
- C5-C6-C7: 126.2
- C6-C7-C8: 123.8
- C7-C8-O9: 123.3
- C7-C8-C10: 117.2
- O9-C8-C10: 119.5
- C8-C10-C11: 113.0
- C10-C11-F12: 112.2
- C10-C11-F13: 110.8
- C10-C11-F14: 111.8

### COC(=O)C/C=C\C(=O)CC(N)=O

bond: length (Å)
- C1-O2: 1.433
- O2-C3: 1.339
- C3=O4: 1.205
- C3-C5: 1.508
- C5-C6: 1.492
- C6=C7: 1.342
- C7-C8: 1.475
- C8=O9: 1.222
- C8-C10: 1.516
- C10-C11: 1.523
- C11-N12: 1.353
- C11=O13: 1.216

angle: value (degrees)
- C1-O2-C3: 114.5
- O2-C3-O4: 123.7
- O2-C3-C5: 110.5
- O4-C3-C5: 125.8
- C3-C5-C6: 112.1
- C5-C6-C7: 126.4
- C6-C7-C8: 124.2
- C7-C8-O9: 122.0
- C7-C8-C10: 115.8
- O9-C8-C10: 122.3
- C8-C10-C11: 118.2
- C10-C11-N12: 116.1
- C10-C11-O13: 120.0
- N12-C11-O13: 123.8

### COC(=O)C/C=C/C(=O)CC1CC1

bond: length (Å)
- C1-O2: 1.434
- O2-C3: 1.340
- C3=O4: 1.204
- C3-C5: 1.510
- C5-C6: 1.493
- C6=C7: 1.336
- C7-C8: 1.481
- C8=O9: 1.216
- C8-C10: 1.516
- C10-C11: 1.500
- C11-C12: 1.499
- C12-C13: 1.506
- C13-C11: 1.501

angle: value (degrees)
- C1-O2-C3: 114.4
- O2-C3-O4: 123.8
- O2-C3-C5: 110.9
- O4-C3-C5: 125.3
- C3-C5-C6: 112.0
- C5-C6-C7: 123.5
- C6-C7-C8: 124.5
- C7-C8-O9: 119.4
- C7-C8-C10: 118.9
- O9-C8-C10: 121.6
- C8-C10-C11: 112.9
- C10-C11-C12: 118.8
- C10-C11-C13: 118.7
- C12-C11-C13: 60.3